Bond strengths (computed, isolated molecules, 298.15 K, ±0.5 kcal/mol)

C#CN1CCOC(F)C1:

| bond | radicals formed | bond dissociation enthalpy (kcal/mol) |
| --- | --- | --- |
| C-F | C#CN1C[CH]OCC1 + fluorine atom ([F]) | 117.4 |
| C-H | [C]#CN1CCOC(F)C1 + hydrogen atom ([H]) | 114.8 |
| C-N | [C]#C + FC1C[N]CCO1 | 113.9 |
| C-H | C#CN1CCO[C](F)C1 + hydrogen atom ([H]) | 99.5 |
| C-H | C#CN1C[CH]OC(F)C1 + hydrogen atom ([H]) | 99.2 |
| C-H | C#CN1[CH]COC(F)C1 + hydrogen atom ([H]) | 94.5 |
| C-H | C#CN1[CH]C(F)OCC1 + hydrogen atom ([H]) | 92.7 |

C#CN1CCOC(N)C1:

| bond | radicals formed | bond dissociation enthalpy (kcal/mol) |
| --- | --- | --- |
| C-N | [C]#C + NC1C[N]CCO1 | 114.3 |
| C-H | [C]#CN1CCOC(N)C1 + hydrogen atom ([H]) | 113.9 |
| N-H | C#CN1CCOC([NH])C1 + hydrogen atom ([H]) | 103.3 |
| C-H | C#CN1[CH]COC(N)C1 + hydrogen atom ([H]) | 98.3 |
| C-H | C#CN1C[CH]OC(N)C1 + hydrogen atom ([H]) | 98.0 |
| C-H | C#CN1CCO[C](N)C1 + hydrogen atom ([H]) | 96.3 |
| C-H | C#CN1[CH]C(N)OCC1 + hydrogen atom ([H]) | 94.2 |
| C-N | C#CN1C[CH]OCC1 + amino radical ([NH2]) | 91.4 |

C#CN1CCOC(O)C1:

| bond | radicals formed | bond dissociation enthalpy (kcal/mol) |
| --- | --- | --- |
| C-N | [C]#C + OC1C[N]CCO1 | 114.6 |
| C-H | [C]#CN1CCOC(O)C1 + hydrogen atom ([H]) | 114.4 |
| O-H | C#CN1CCOC([O])C1 + hydrogen atom ([H]) | 104.2 |
| C-O | C#CN1C[CH]OCC1 + hydroxyl radical ([OH]) | 99.8 |
| C-H | C#CN1C[CH]OC(O)C1 + hydrogen atom ([H]) | 96.9 |
| C-H | C#CN1CCO[C](O)C1 + hydrogen atom ([H]) | 95.3 |
| C-H | C#CN1[CH]COC(O)C1 + hydrogen atom ([H]) | 94.8 |
| C-H | C#CN1[CH]C(O)OCC1 + hydrogen atom ([H]) | 94.3 |

C#CN1CCOCC1:

| bond | radicals formed | bond dissociation enthalpy (kcal/mol) |
| --- | --- | --- |
| C-N | [C]#C + C1COCC[N]1 | 114.1 |
| C-H | [C]#CN1CCOCC1 + hydrogen atom ([H]) | 113.9 |
| C-H | C#CN1C[CH]OCC1 + hydrogen atom ([H]) | 97.4 |
| C-H | C#CN1[CH]COCC1 + hydrogen atom ([H]) | 94.5 |